Electron affinities of radicals (computed, gas phase, 298.15 K, ±0.5 kcal/mol)

radical                          anion                             electron affinity (kcal/mol)
C=C(C=C[NH])N(C)C                C=C(C=C[NH-])N(C)C                33.7
CN(C)C1=CC=C(Oc2ccccc2)[N]1      CN(C)c1ccc(Oc2ccccc2)[n-]1        38.4
[CH2]C(=O)OCCOP(=O)(OC)OC        [CH2-]C(=O)OCCOP(=O)(OC)OC        49.8
C=CC([N]C=CCC)c1cccs1            C=CC([N-]C=CCC)c1cccs1            34.0
CCCOc1cccc(C[NH])c1              CCCOc1cccc(C[NH-])c1              24.7
C[N]C(=O)C(N)F                   C[N-]C(=O)C(N)F                   68.7
CNC(=O)[C](N)F                   CNC(=O)[C-](N)F                   22.2
[C]#Cc1cccc(SC)c1                [C-]#Cc1cccc(SC)c1                75.4
[CH2]C(=O)Oc1cc(Cl)nc(C(=O)O)n1  [CH2-]C(=O)Oc1cc(Cl)nc(C(=O)O)n1  74.2
CC(=O)Oc1cc(Cl)nc(C([O])=O)n1    CC(=O)Oc1cc(Cl)nc(C(=O)[O-])n1    93.7
[CH2]C(=O)OCOP(C)(=O)OC          [CH2-]C(=O)OCOP(C)(=O)OC          53.6
[O]C1CCOCC1                      [O-]C1CCOCC1                      48.9